# Geometry and vibrations (computed, isolated molecules, Å, at the energy minimum)

## C[S@@](=O)[C@H](C#N)CCN, C5H10N2OS

19
C[S@@](=O)[C@H](C#N)CCN
H 0.17 0.81 1.77
H 3.12 1.62 -0.23
H 0.42 -0.92 1.68
N 2.20 1.55 0.17
H -0.14 0.91 -0.70
H -2.45 0.48 -1.94
H -3.81 -0.39 -1.17
C 0.56 0.01 1.14
N 0.36 -2.04 -1.68
H -2.36 -1.30 -1.69
H 2.59 0.18 1.78
C -0.27 -0.02 -0.14
O -2.24 -1.34 1.10
C 2.03 0.26 0.85
S -2.05 -0.09 0.34
C 0.09 -1.14 -1.00
C -2.73 -0.36 -1.30
H 2.40 -0.52 0.18
H 2.11 2.31 0.83

Harmonic vibrations (cm^-1): 48, 59, 113, 139, 163, 198, 224, 243, 273, 304, 356, 378, 477, 523, 564, 702, 718, 808, 866, 912, 952, 960, 980, 1019, 1092, 1118, 1129, 1148, 1191, 1284, 1328, 1338, 1356, 1387, 1428, 1453, 1475, 1491, 1519, 1664, 2284, 3015, 3040, 3044, 3075, 3085, 3111, 3151, 3162, 3511, 3599
Zero-point energy: 96.4 kcal/mol
Entropy at 298.15 K (vibrations below 60 cm^-1 counted as 60): 430.6 J/(mol K)
Rotational constants (GHz): 2.088, 0.901, 0.778

## C[S@@](=O)[C@@H](C#N)CCO, C5H9NO2S

18
C[S@@](=O)[C@@H](C#N)CCO
C -0.66 0.71 2.07
H -0.98 0.56 -0.71
H 0.55 0.79 -2.64
C -0.93 -1.50 -1.07
H 1.17 1.25 1.72
C -0.88 -0.51 1.18
O 1.55 1.32 -0.11
H -1.94 -0.77 1.21
H -1.23 0.56 2.98
N -1.21 -2.44 -1.68
H -1.05 1.61 1.57
C 1.25 0.01 -2.34
S 1.29 -0.08 -0.55
H -0.33 -1.36 1.60
H 0.98 -0.96 -2.76
H 2.26 0.28 -2.64
C -0.52 -0.34 -0.30
O 0.68 0.89 2.47

Harmonic vibrations (cm^-1): 55, 72, 138, 159, 194, 200, 229, 287, 319, 346, 390, 440, 472, 539, 673, 690, 726, 870, 886, 957, 970, 1015, 1046, 1080, 1094, 1124, 1178, 1229, 1295, 1312, 1344, 1385, 1414, 1458, 1462, 1471, 1476, 1507, 2284, 3008, 3044, 3049, 3052, 3097, 3101, 3157, 3168, 3681
Zero-point energy: 88.8 kcal/mol
Entropy at 298.15 K (vibrations below 60 cm^-1 counted as 60): 417.9 J/(mol K)
Rotational constants (GHz): 1.858, 1.184, 0.774